Enthalpies of isomers (calculated, isolated molecules, 298.15 K)

**C9H12N2 (±0.9 kJ/mol)**

isomer                          relative enthalpy (kJ/mol)
c1n[nH]c2c1C[C@@H]1CC[C@@H]1C2  0.0
c1n[nH]c2c1C[C@@H]1CC[C@H]1C2   3.8

**C6H8F2O (±0.8 kJ/mol)**

isomer              relative enthalpy (kJ/mol)
O/C(=C\C(F)F)C1CC1  0.0
O/C(=C/C(F)F)C1CC1  4.2

**C5H8N2O (±1.5 kJ/mol)**

isomer                     relative enthalpy (kJ/mol)
NC(=O)N1C=CCC1             0.0
C=C[C@@H]1CN1C(N)=O        113.9
CC(=O)[C@@H]1CCN=N1        134.4
OCN1C=CNC=C1               165.6
N#CC[N@@]1C[C@@H]1CO       187.7
CO[C@@H]1C[N@@]1CC#N       227.1
C1C[C@@H]([C@@H]2CO2)N=N1  254.8
CON1C=CNC=C1               315.3

**C14H10N4 (±1.2 kJ/mol)**

isomer                         relative enthalpy (kJ/mol)
C(=N\c1cccnc1)/c1cccc2nnccc12  0.0
C(=N/c1cccnc1)/c1cccc2nnccc12  22.2

**C11H20N2O (±1 kJ/mol)**

isomer                                    relative enthalpy (kJ/mol)
C1CN[C@@H]2C[C@@H]3CCC[C@H]3N[C@@H]2OC1   0.0
C1CN[C@@H]2C[C@@H]3CCC[C@@H]3N[C@H]2OC1   2.0
C1CN[C@@H]2C[C@@H]3CCC[C@H]3N[C@H]2OC1    2.2
C1CN[C@@H]2C[C@@H]3CCC[C@@H]3N[C@@H]2OC1  11.8

**C16H19N (±3 kJ/mol)**

isomer                                     relative enthalpy (kJ/mol)
c1ccc2c(CNC3CCCC3)cccc2c1                  0.0
C(#CC1CCCCC1)c1ccc2c(c1)CCN2               121.9
C(#C[C@@H]1CNc2ccccc21)C1CCCCC1            146.0
C(#C[C@@H]1CC[C@@H]2CC[C@@H]2CC1)c1cccnc1  226.6

**C15H24F2N2 (±1.2 kJ/mol)**

isomer                                      relative enthalpy (kJ/mol)
CCC(C)(C)[C@@](F)(CC)c1cc(N)cnc1[C@@H](C)F  0.0
CCC(C)(C)[C@@](F)(CC)c1cc(N)cnc1[C@H](C)F   1.7

**C7H8OS (±0.8 kJ/mol)**

isomer                 relative enthalpy (kJ/mol)
C#C/C=C\[C@@H](C=O)SC  0.0
C#C/C=C/[C@@H](C=O)SC  4.1